Bonds broken and formed (calculated, isolated molecules, 298.15 K, bond dissociation enthalpies in kcal/mol, ±0.6 kcal/mol):

O=C(C=Cc1ccc(Cl)cc1)CC1CO1 + CCl -> CC=Cc1ccc(Cl)cc1 + O=C(Cl)CC1CO1
Broken: C-C in O=C(C=Cc1ccc(Cl)cc1)CC1CO1 97.7, C-Cl in CCl 83.6
Formed: C-C in CC=Cc1ccc(Cl)cc1 101.6, C-Cl in O=C(Cl)CC1CO1 84.3
ΔH = 181.3 - 185.9 = -4.6 kcal/mol